Relaxed molecules: calculated positions (Å); atoms in the order of the SMILES, hydrogens last

O=P(O)(O)OCB(O)O

15
O=P(O)(O)OCB(O)O
O 1.240 1.548 -0.284
P 0.150 1.075 -1.139
O 0.613 0.177 -2.349
O -0.689 2.215 -1.821
O -0.946 0.209 -0.452
C -0.609 -1.041 0.212
B 0.035 -0.881 1.671
O -0.181 -1.863 2.594
O 0.815 0.143 2.043
H 1.513 0.380 -2.620
H -0.686 3.021 -1.297
H 0.049 -1.618 -0.443
H -1.555 -1.578 0.255
H -0.782 -2.548 2.303
H 1.034 0.761 1.327

NC(=O)CC(O)=S

12
NC(=O)CC(O)=S
N -1.163 -1.486 0.683
C -0.663 -0.580 -0.174
O -0.814 -0.679 -1.387
C 0.068 0.593 0.438
C 1.304 1.025 -0.334
O 1.218 0.923 -1.648
S 2.606 1.636 0.422
H -1.002 -1.423 1.669
H -1.670 -2.270 0.312
H -0.631 1.435 0.414
H 0.343 0.420 1.474
H 0.406 0.407 -1.868

C=C/C=C(\C(=O)c1ccc(N)cc1)C1CCC1

34
C=C/C=C(\C(=O)c1ccc(N)cc1)C1CCC1
C 2.773 1.972 1.835
C 2.160 1.056 1.075
C 1.297 0.028 1.633
C 0.637 -0.921 0.944
C 0.727 -1.069 -0.547
O 1.123 -2.129 -1.006
C 0.285 0.033 -1.432
C 0.539 -0.066 -2.804
C 0.128 0.926 -3.674
C -0.567 2.045 -3.195
N -0.932 3.066 -4.059
C -0.833 2.141 -1.826
C -0.407 1.149 -0.958
C -0.165 -1.996 1.602
C -1.681 -2.105 1.285
C -1.883 -2.580 2.740
C -0.536 -1.913 3.095
H 3.415 2.723 1.402
H 2.643 1.983 2.910
H 2.313 1.067 0.003
H 1.220 0.015 2.715
H 1.066 -0.936 -3.168
H 0.342 0.846 -4.732
H -1.682 3.653 -3.740
H -1.036 2.797 -5.022
H -1.369 3.001 -1.446
H -0.617 1.241 0.099
H 0.302 -2.959 1.383
H -2.113 -1.115 1.133
H -1.984 -2.763 0.474
H -1.815 -3.664 2.810
H -2.771 -2.242 3.267
H -0.694 -0.877 3.398
H 0.117 -2.403 3.815

C/N=C(/CCl)c1ccccc1

21
C/N=C(/CCl)c1ccccc1
C 2.205 1.552 -0.035
N 2.311 0.134 -0.331
C 1.279 -0.611 -0.276
C 1.497 -2.075 -0.539
Cl 0.606 -2.585 -2.004
C -0.119 -0.187 0.016
C -0.757 0.757 -0.788
C -2.069 1.133 -0.526
C -2.754 0.573 0.547
C -2.126 -0.371 1.352
C -0.818 -0.756 1.082
H 3.072 1.837 0.557
H 1.293 1.835 0.492
H 2.256 2.110 -0.971
H 2.551 -2.261 -0.706
H 1.119 -2.690 0.274
H -0.227 1.186 -1.627
H -2.556 1.859 -1.161
H -3.774 0.867 0.752
H -2.654 -0.811 2.185
H -0.336 -1.495 1.708